# Conformers of CS[C@]12S[C@H](CS(N)(=O)=O)[C@H](Cl)[C@H]1S2 (calculated, gas phase, atoms numbered as in the SMILES, hydrogens last, machine-learned potential, ±0.1 kcal/mol)

conformer	shape	relative energy (kcal/mol)
1	C1-S2-C3-S4 65°; S4-C5-C6-S7 163°; C5-C6-S7-N8 -65°; C6-S7-N8-H21 -109°	0.00
2	C1-S2-C3-S4 65°; S4-C5-C6-S7 164°; C5-C6-S7-N8 178°; C6-S7-N8-H21 -115°	0.14
3	C1-S2-C3-S4 64°; S4-C5-C6-S7 74°; C5-C6-S7-N8 -70°; C6-S7-N8-H21 -118°	0.31
4	C1-S2-C3-S4 -80°; S4-C5-C6-S7 164°; C5-C6-S7-N8 -65°; C6-S7-N8-H21 125°	0.33
5	C1-S2-C3-S4 -81°; S4-C5-C6-S7 165°; C5-C6-S7-N8 178°; C6-S7-N8-H21 -113°	0.37